Conformers of N#Cc1ccc(C/C(=N\O)[C@H]2CO2)cc1, computed (gas phase, atoms numbered as in the SMILES, hydrogens last, ±0.1 kcal/mol):

conformer	shape	relative energy (kcal/mol)
1	C5-C6-C7-C8 -140°; C6-C7-C8-N9 -94°; C8-N9-O10-H20 -176°; C7-C8-C11-C12 -30°	0.00
2	C5-C6-C7-C8 -106°; C6-C7-C8-N9 77°; C8-N9-O10-H20 180°; C7-C8-C11-C12 -41°	0.16
3	C5-C6-C7-C8 -75°; C6-C7-C8-N9 102°; C8-N9-O10-H20 178°; C7-C8-C11-C12 -135°	2.24
4	C5-C6-C7-C8 -65°; C6-C7-C8-N9 -73°; C8-N9-O10-H20 180°; C7-C8-C11-C12 -141°	2.57